Electron affinities of radicals (calculated, gas phase, 298.15 K, ±2 kJ/mol)

| radical | anion | electron affinity (kJ/mol) |
| --- | --- | --- |
| O=C[CH]OC(=S)CB(O)O | O=C[CH-]OC(=S)CB(O)O | 275.9 |
| [O]B(O)CC(=S)OCC=O | O=CCOC(=S)CB([O-])O | 334.3 |
| [O]B(O)CC(=S)OCCl | [O-]B(O)CC(=S)OCCl | 347.5 |